Distorted molecules: computed forces (eV/Å, ±0.009) and positions (Å); atoms in the order of the SMILES, hydrogens last

# O=C[C@@H](Cl)/C=C\c1ccccc1

Energy above the relaxed shape: 0.545 eV

{"atoms": ["O", "C", "C", "Cl", "C", "C", "C", "C", "C", "C", "C", "C", "H", "H", "H", "H", "H", "H", "H", "H", "H"],
 "forces": [[1.166, -2.884, 0.894], [-2.723, 2.27, 1.031], [-0.03, 0.005, -0.125], [0.128, 0.178, -0.051], [-1.782, -1.967, 2.263], [-0.022, 0.201, 0.35], [0.285, 0.155, -1.152], [0.6, 0.06, 0.055], [-0.849, 2.957, -2.891], [-1.867, -0.813, 1.023], [-1.13, -0.589, 0.668], [0.885, 0.765, -0.441], [1.346, 0.562, -1.329], [0.38, -0.131, -0.557], [0.699, 1.462, -2.078], [0.462, -0.2, 0.587], [-0.562, -0.02, 0.101], [2.012, -2.302, 2.114], [0.238, 0.381, -0.421], [0.864, -0.098, 0.061], [-0.099, 0.011, -0.104]],
 "positions": [[3.341, -0.314, -0.027], [3.124, 0.708, -0.552], [1.826, 1.473, -0.214], [2.282, 3.177, 0.096], [0.914, 1.416, -1.394], [-0.243, 0.703, -1.425], [-0.816, -0.159, -0.329], [-0.04, -1.028, 0.437], [-0.624, -1.853, 1.419], [-1.969, -1.784, 1.577], [-2.78, -0.969, 0.776], [-2.219, -0.19, -0.184], [3.735, 1.235, -1.224], [1.351, 1.125, 0.717], [1.154, 2.007, -2.189], [-0.887, 0.835, -2.316], [1.045, -1.073, 0.27], [-0.023, -2.438, 1.958], [-2.452, -2.417, 2.339], [-3.881, -0.965, 0.895], [-2.822, 0.456, -0.802]]}

Bond to hydrogen, length, relaxed length, force on H away from its neighbour:
C2–H13 1.050 1.103 1.916
C3–H14 1.102 1.085 -0.593
C5–H15 1.019 1.082 2.633
C6–H16 1.107 1.085 -0.765
C8–H17 1.099 1.082 -0.570
C9–H18 0.997 1.081 3.707
C10–H19 1.102 1.080 -0.614
C11–H20 1.107 1.081 -0.853
C12–H21 1.078 1.083 0.122

# C[C@@H]1CC[C@@H](C#N)C1

Energy above the relaxed shape: 0.591 eV

{"atoms": ["C", "C", "C", "C", "C", "C", "N", "C", "H", "H", "H", "H", "H", "H", "H", "H", "H", "H", "H"],
 "forces": [[-1.843, 0.568, -2.003], [-0.643, 1.281, 0.776], [-0.396, 1.144, -1.955], [-0.933, 3.783, 0.752], [-2.235, 0.944, -0.312], [0.067, -4.101, 1.03], [-0.029, 2.767, -0.625], [0.235, 2.128, 1.639], [0.345, 0.262, -0.316], [0.217, -0.509, -0.133], [1.459, -0.523, 2.243], [0.787, -1.213, -0.125], [0.162, -1.289, 0.358], [-0.143, 0.036, 0.892], [1.073, -0.729, 0.674], [0.217, -2.51, -1.173], [1.157, -0.438, -0.443], [-0.243, 0.294, -0.74], [0.746, -1.896, -0.533]],
 "positions": [[2.0, 1.16, 0.158], [0.883, 0.148, -0.033], [-0.013, 0.393, -1.213], [-1.274, -0.472, -0.977], [-1.299, -0.652, 0.575], [-1.208, -2.036, 0.899], [-1.162, -3.191, 1.157], [-0.136, 0.137, 1.106], [2.644, 1.107, -0.704], [1.584, 2.181, 0.254], [2.556, 0.948, 0.988], [1.248, -0.84, -0.1], [-0.269, 1.501, -1.293], [0.437, 0.163, -2.213], [-2.196, 0.067, -1.371], [-1.216, -1.358, -1.476], [-2.287, -0.282, 0.998], [0.255, -0.271, 2.068], [-0.5, 1.231, 1.341]]}

Bond to hydrogen, length, relaxed length, force on H away from its neighbour:
C1–H9 1.077 1.090 0.446
C1–H10 1.107 1.092 -0.563
C1–H11 1.021 1.090 2.726
C2–H12 1.055 1.095 1.416
C3–H13 1.140 1.094 -1.314
C3–H14 1.120 1.088 -0.861
C4–H15 1.138 1.088 -1.448
C4–H16 1.019 1.089 2.770
C5–H17 1.137 1.089 -1.313
C8–H18 1.116 1.088 -0.831
C8–H19 1.177 1.093 -2.100

# CC(=O)C/C=C/[C@@H](C=O)C1CC1

Energy above the relaxed shape: 3.992 eV

{"atoms": ["C", "C", "O", "C", "C", "C", "C", "C", "O", "C", "C", "C", "H", "H", "H", "H", "H", "H", "H", "H", "H", "H", "H", "H", "H", "H"],
 "forces": [[-6.663, 11.778, -2.97], [-1.63, -1.129, -0.695], [1.145, -0.219, 2.67], [-0.477, 0.932, -3.875], [1.487, -0.763, 0.59], [-6.529, -0.796, 8.345], [8.029, 4.11, -8.303], [0.413, -4.136, -4.43], [-2.946, 2.836, 2.293], [0.636, -0.783, 0.639], [-0.292, -1.981, 0.596], [4.011, 1.387, 4.714], [6.598, -10.603, 2.651], [-0.006, 0.266, 0.388], [-0.259, -0.808, -1.508], [-0.377, 2.057, 1.722], [1.342, -1.523, 0.395], [0.815, -1.425, 0.546], [0.196, -0.129, -0.567], [-1.476, -0.24, 0.833], [1.313, 0.699, 1.196], [-2.498, -0.483, -0.977], [-0.919, 0.396, -2.312], [1.012, 0.39, -0.056], [-2.501, -0.223, -1.797], [-0.425, 0.39, -0.089]],
 "positions": [[-2.796, -1.932, 2.964], [-2.211, -1.178, 1.722], [-2.798, -1.075, 0.627], [-0.847, -0.652, 1.986], [-0.269, -0.066, 0.678], [0.939, -0.538, 0.165], [1.393, -0.001, -0.934], [1.643, -1.06, -1.961], [2.677, -1.686, -2.368], [0.754, 1.172, -1.678], [1.515, 2.112, -2.622], [1.005, 2.564, -1.351], [-2.368, -2.678, 3.173], [-3.819, -2.201, 2.69], [-2.759, -1.259, 3.897], [-0.949, 0.099, 2.68], [-0.29, -1.371, 2.489], [-0.838, 0.799, 0.217], [1.447, -1.265, 0.791], [2.523, 0.332, -0.899], [0.668, -1.392, -2.553], [-0.226, 0.98, -1.882], [0.948, 2.478, -3.389], [2.501, 1.783, -2.803], [1.893, 2.724, -0.53], [0.218, 3.273, -1.279]]}

Bond to hydrogen, length, relaxed length, force on H away from its neighbour:
C1–H13 0.885 1.089 12.753
C1–H14 1.093 1.085 -0.157
C1–H15 1.151 1.091 -1.703
C4–H16 1.028 1.096 2.704
C4–H17 1.039 1.093 1.964
C5–H18 1.133 1.083 -1.719
C6–H19 1.086 1.087 -0.149
C7–H20 1.179 1.093 -1.458
C8–H21 1.188 1.106 -1.869
C10–H22 1.019 1.082 2.688
C11–H23 1.022 1.079 2.388
C11–H24 1.055 1.080 0.834
C12–H25 1.220 1.080 -3.059
C12–H26 1.062 1.079 0.569

# C[S@@](=O)CC[C@H](Cl)c1ccc(C#N)cc1

Energy above the relaxed shape: 0.690 eV

{"atoms": ["C", "S", "O", "C", "C", "C", "Cl", "C", "C", "C", "C", "C", "N", "C", "C", "H", "H", "H", "H", "H", "H", "H", "H", "H", "H", "H", "H"],
 "forces": [[2.666, 0.492, 0.612], [-1.44, 1.234, -0.088], [-0.042, -0.252, -0.101], [0.906, 0.457, 0.682], [1.236, 3.107, -0.581], [-1.729, -2.016, 1.344], [0.288, 0.022, -0.229], [0.45, 1.594, -2.288], [0.17, -2.162, 0.993], [-1.228, 2.678, 1.012], [0.553, -2.094, 0.209], [-0.318, 3.815, -1.175], [0.213, -3.326, 0.95], [0.243, 3.378, -2.023], [0.276, -3.061, 1.063], [-0.183, -0.759, 0.254], [-0.883, -0.607, -0.907], [-0.381, 0.088, 0.325], [-0.583, -0.137, -0.608], [-0.007, -0.816, 0.035], [0.051, -1.489, 0.462], [-0.161, -0.164, 0.429], [0.098, 0.206, -0.974], [-0.147, 0.138, 0.382], [0.122, 0.133, -0.205], [0.088, -0.495, -0.205], [-0.261, 0.034, 0.63]],
 "positions": [[3.313, 1.228, -1.271], [1.781, 1.973, -1.497], [1.007, 1.128, -2.439], [1.118, 1.67, 0.16], [-0.322, 2.114, 0.359], [-1.303, 1.334, -0.401], [-2.95, 2.04, -0.092], [-1.324, -0.144, 0.086], [-1.793, -0.493, 1.32], [-1.689, -1.858, 1.733], [-1.183, -2.788, 0.885], [-1.086, -4.177, 1.321], [-1.035, -5.271, 1.597], [-0.733, -2.466, -0.362], [-0.807, -1.067, -0.817], [3.221, 0.207, -0.974], [3.933, 1.793, -0.5], [3.871, 1.261, -2.222], [1.806, 2.181, 0.88], [1.236, 0.622, 0.349], [-0.394, 3.218, 0.034], [-0.544, 2.116, 1.413], [-1.14, 1.336, -1.445], [-2.237, 0.255, 1.943], [-2.063, -2.162, 2.709], [-0.3, -3.181, -1.024], [-0.417, -0.804, -1.81]]}

Bond to hydrogen, length, relaxed length, force on H away from its neighbour:
C1–H16 1.067 1.088 0.813
C1–H17 1.139 1.089 -1.395
C1–H18 1.103 1.085 -0.470
C4–H19 1.119 1.092 -0.812
C4–H20 1.071 1.091 0.804
C5–H21 1.153 1.092 -1.559
C5–H22 1.077 1.091 0.453
C6–H23 1.057 1.084 0.978
C9–H24 1.070 1.081 0.380
C10–H25 1.089 1.080 -0.263
C14–H26 1.066 1.081 0.495
C15–H27 1.099 1.082 -0.654